## Calculated vibrations (gas phase, harmonic)

### COC(=O)[C@@H]1CC[C@@H](CCO)C1=O, C9H14O4

Vibrational wavenumbers, cm⁻¹: 30, 40, 83, 97, 125, 152, 156, 209, 230, 236, 275, 317, 348, 391, 410, 455, 532, 554, 598, 655, 681, 764, 807, 860, 892, 905, 920, 957, 996, 1004, 1023, 1044, 1069, 1110, 1123, 1152, 1169, 1185, 1189, 1214, 1224, 1240, 1267, 1284, 1311, 1332, 1337, 1369, 1387, 1390, 1394, 1434, 1479, 1484, 1497, 1500, 1507, 1512, 1527, 1781, 1802, 3004, 3029, 3043, 3062, 3065, 3068, 3078, 3081, 3103, 3115, 3127, 3151, 3183, 3812
Zero-point energy: 142.9 kcal/mol
Entropy at 298.15 K (vibrations below 60 cm^-1 counted as 60): 478.9 J/(mol K)
Rotational constants (GHz): 1.582, 0.479, 0.429

### CCN(C)c1nc(CN)n[nH]1, C6H13N5

Vibrational wavenumbers, cm⁻¹: 43, 62, 83, 119, 154, 169, 206, 236, 269, 284, 340, 379, 382, 445, 472, 535, 596, 697, 744, 789, 796, 896, 902, 930, 1006, 1017, 1074, 1099, 1110, 1114, 1124, 1151, 1178, 1234, 1259, 1337, 1364, 1367, 1392, 1398, 1416, 1421, 1465, 1478, 1489, 1490, 1502, 1504, 1511, 1524, 1572, 1644, 1669, 2998, 3041, 3063, 3065, 3077, 3112, 3123, 3127, 3135, 3139, 3495, 3578, 3699
Zero-point energy: 130.2 kcal/mol
Entropy at 298.15 K (vibrations below 60 cm^-1 counted as 60): 449.7 J/(mol K)
Rotational constants (GHz): 1.966, 0.710, 0.565

### C=C[C@@H](c1ccccc1)c1ccc([N+](=O)[O-])cc1, C15H13NO2

Vibrational wavenumbers, cm⁻¹: 21, 34, 46, 57, 79, 89, 152, 171, 224, 233, 306, 310, 359, 380, 411, 417, 474, 499, 526, 551, 580, 626, 639, 656, 702, 714, 718, 760, 774, 835, 852, 862, 866, 869, 886, 936, 948, 975, 989, 991, 998, 1008, 1019, 1027, 1035, 1051, 1088, 1103, 1122, 1134, 1173, 1198, 1201, 1208, 1218, 1284, 1295, 1328, 1336, 1341, 1357, 1365, 1386, 1446, 1453, 1486, 1531, 1533, 1583, 1632, 1646, 1652, 1654, 1688, 3014, 3145, 3156, 3168, 3179, 3183, 3189, 3194, 3197, 3208, 3233, 3234, 3242
Zero-point energy: 153.6 kcal/mol
Entropy at 298.15 K (vibrations below 60 cm^-1 counted as 60): 523.3 J/(mol K)
Rotational constants (GHz): 0.813, 0.223, 0.201